Enthalpies of homolysis, calculated (isolated molecules, 298.15 K, machine-learned potential, ±0.02 eV):

**ONC1CSC(F)C1**

| bond | radicals formed | enthalpy of homolysis (eV) |
| --- | --- | --- |
| N-O | hydroxyl radical, [OH] + [NH]C1CSC(F)C1 | 2.803 |
| C-N | [NH]O + FC1C[CH]CS1 | 3.052 |
| C-F | ONC1C[CH]SC1 + fluorine atom, [F] | 4.607 |
| O-H | [O]NC1CSC(F)C1 + hydrogen atom, [H] | 3.288 |
| N-H | O[N]C1CSC(F)C1 + hydrogen atom, [H] | 3.574 |
| C-H | ON[C]1CSC(F)C1 + hydrogen atom, [H] | 4.150 |
| C-H | ONC1[CH]SC(F)C1 + hydrogen atom, [H] | 4.022 |
| C-H | ONC1CS[C](F)C1 + hydrogen atom, [H] | 4.242 |
| C-H | ONC1[CH]C(F)SC1 + hydrogen atom, [H] | 4.460 |

**ONC1OCCCS1**

| bond | radicals formed | enthalpy of homolysis (eV) |
| --- | --- | --- |
| N-O | hydroxyl radical, [OH] + [NH]C1OCCCS1 | 2.714 |
| C-N | [NH]O + [CH]1OCCCS1 | 2.870 |
| O-H | [O]NC1OCCCS1 + hydrogen atom, [H] | 3.380 |
| N-H | O[N]C1OCCCS1 + hydrogen atom, [H] | 3.680 |
| C-H | ON[C]1OCCCS1 + hydrogen atom, [H] | 3.980 |
| C-H | ONC1O[CH]CCS1 + hydrogen atom, [H] | 4.225 |
| C-H | ONC1OC[CH]CS1 + hydrogen atom, [H] | 4.342 |
| C-H | ONC1OCC[CH]S1 + hydrogen atom, [H] | 4.034 |

**ONCCC1CC1**

| bond | radicals formed | enthalpy of homolysis (eV) |
| --- | --- | --- |
| N-O | hydroxyl radical, [OH] + [NH]CCC1CC1 | 2.751 |
| C-N | [NH]O + [CH2]CC1CC1 | 3.069 |
| C-C | [CH2]NO + [CH2]C1CC1 | 3.590 |
| C-C | [CH2]CNO + [CH]1CC1 | 4.313 |
| O-H | [O]NCCC1CC1 + hydrogen atom, [H] | 3.259 |
| N-H | O[N]CCC1CC1 + hydrogen atom, [H] | 3.529 |
| C-H | ON[CH]CC1CC1 + hydrogen atom, [H] | 4.129 |
| C-H | ONC[CH]C1CC1 + hydrogen atom, [H] | 4.255 |
| C-H | ONCC[C]1CC1 + hydrogen atom, [H] | 4.600 |
| C-H | ONCCC1[CH]C1 + hydrogen atom, [H] | 4.722 |